Enthalpies of isomers, computed (isolated molecules, 298.15 K):

C6H6BrFO (±0.8 kJ/mol):

{"isomer": "C=C/C=C(\\CF)C(=O)Br", "delta_h_relative_to_the_lowest_isomer_listed_kj_per_mol": 0.0}
{"isomer": "C=C/C=C(/CF)C(=O)Br", "delta_h_relative_to_the_lowest_isomer_listed_kj_per_mol": 2.4}

C9H16O3S2 (±3 kJ/mol):

{"isomer": "CC(C)[C@H]1CS[C@@H](C=O)[C@@H]1S(C)(=O)=O", "delta_h_relative_to_the_lowest_isomer_listed_kj_per_mol": 0.0}
{"isomer": "C=C[C@@H](C[C@@H](C=C)S(C)(=O)=O)[S@](C)=O", "delta_h_relative_to_the_lowest_isomer_listed_kj_per_mol": 168.6}

C17H29N3O4 (±1.4 kJ/mol):

{"isomer": "CCO[C@]1(C(=O)/C=N/[C@H]2CCC[C@H](N)C2)C[C@@H]2OCCC[C@@]21NO", "delta_h_relative_to_the_lowest_isomer_listed_kj_per_mol": 0.0}
{"isomer": "CCO[C@]1(C(=O)/C=N/[C@@H]2CCC[C@H](N)C2)C[C@H]2OCCC[C@@]21NO", "delta_h_relative_to_the_lowest_isomer_listed_kj_per_mol": 44.9}
{"isomer": "CCO[C@]1(C(=O)/C=N/[C@H]2CCC[C@H](N)C2)C[C@H]2OCCC[C@@]21NO", "delta_h_relative_to_the_lowest_isomer_listed_kj_per_mol": 57.8}
{"isomer": "CCO[C@]1(C(=O)/C=N/[C@@H]2CCC[C@H](N)C2)C[C@@H]2OCCC[C@]21NO", "delta_h_relative_to_the_lowest_isomer_listed_kj_per_mol": 63.3}

C7H10N2O2 (±0.9 kJ/mol):

{"isomer": "CC(=O)N/C=C(\\O)CCC#N", "delta_h_relative_to_the_lowest_isomer_listed_kj_per_mol": 0.0}
{"isomer": "CC(=O)N/C=C(/O)CCC#N", "delta_h_relative_to_the_lowest_isomer_listed_kj_per_mol": 21.5}

C6H10O5S (±0.9 kJ/mol):

{"isomer": "CS(=O)(=O)O[C@H]1C[C@@H](C=O)CO1", "delta_h_relative_to_the_lowest_isomer_listed_kj_per_mol": 0.0}
{"isomer": "CS(=O)(=O)O[C@H]1C[C@H](C=O)CO1", "delta_h_relative_to_the_lowest_isomer_listed_kj_per_mol": 4.6}

C17H30N6 (±1.4 kJ/mol):

{"isomer": "CN([C@@H]1CC[C@@H](/C=N/c2nnc[nH]2)CC1)[C@H]1CCCC[C@H]1CN", "delta_h_relative_to_the_lowest_isomer_listed_kj_per_mol": 0.0}
{"isomer": "CN([C@@H]1CC[C@H](/C=N\\c2nnc[nH]2)CC1)[C@H]1CCCC[C@@H]1CN", "delta_h_relative_to_the_lowest_isomer_listed_kj_per_mol": 16.0}
{"isomer": "CN([C@@H]1CC[C@H](/C=N\\c2nnc[nH]2)CC1)[C@H]1CCCC[C@H]1CN", "delta_h_relative_to_the_lowest_isomer_listed_kj_per_mol": 31.5}